# Reaction enthalpies from bond strengths, calculated (gas phase, 298.15 K, bond dissociation enthalpies in kJ/mol, ±2 kJ/mol)

CC(=O)Nc1csc(N)n1 + ClCl -> CC(=O)Nc1csc(Cl)n1 + NCl; broken C-N in CC(=O)Nc1csc(N)n1 446, Cl-Cl in ClCl 242; formed C-Cl in CC(=O)Nc1csc(Cl)n1 393, N-Cl in NCl 256; ΔH 688 - 649 = 39 kJ/mol

O=C(CCl)Nc1ccccc1 + O -> O=C(CCl)Nc1cccc(O)c1 + [H][H]; broken C-H in O=C(CCl)Nc1ccccc1 472, O-H in O 496; formed C-O in O=C(CCl)Nc1cccc(O)c1 470, H-H in [H][H] 435; ΔH 968 - 905 = 63 kJ/mol